Geometry, computed (gas phase, Å, at the energy minimum)

27
C9H11FN2O3S
H -0.0317 -3.8659 -0.4388
O 1.3506 -2.8380 1.2725
H -1.9687 -3.0403 1.6177
H -1.7696 -4.3154 -0.3756
F -1.3535 -2.4601 -0.9966
O 0.3370 3.7601 -1.3189
H -1.1596 -0.2396 3.2774
H -1.5121 2.1378 2.6209
C 0.8243 2.7834 -1.8501
H 0.6917 2.6903 -3.9705
C 0.4681 -0.2119 0.2962
H -0.5977 2.9957 0.4958
H 1.0361 -0.8808 -0.3367
C -0.4532 1.9666 0.7760
C -0.7813 0.1461 2.3428
C -0.0638 -0.6816 1.4865
S 0.1618 -2.3760 1.9097
C 1.4634 2.8412 -3.2165
N 0.8224 1.5296 -1.2902
C -0.9653 1.4708 1.9701
C -1.0336 -3.5419 -0.1778
N -1.0672 -3.2088 1.1978
C 0.2702 1.1192 -0.0683
H 1.2688 0.8049 -1.8240
H 2.2347 2.0858 -3.3536
O -0.0605 -2.5010 3.3098
H 1.8886 3.8296 -3.3556

Structure: CC(=O)Nc1cccc(S(=O)(=O)NCF)c1

27
C9H16N2
C 1.2557 -1.6074 0.3955
H -1.4560 0.8902 -2.0439
H 0.2142 2.2769 -1.0281
N -2.0454 0.6564 1.2339
C -2.3106 1.2970 -0.0530
H -2.3145 2.3815 0.0482
C -1.0298 -0.6823 -0.5575
C 1.1325 0.4272 -0.9737
H -2.4993 -1.3562 0.8944
H 2.5074 1.5177 0.3249
H 1.1017 0.0765 1.7497
H 0.6443 -2.2615 1.0152
C -1.6227 -0.7073 0.8812
C 0.4769 -0.9675 -0.7662
C 1.8637 -0.4249 1.1501
H 1.4640 0.5607 -2.0096
H -3.2899 0.9811 -0.4207
H 3.2024 0.0938 -0.4584
N 0.0726 1.3671 -0.6107
H -1.2380 1.1299 1.6213
C -1.2138 0.7833 -0.9795
H -1.6162 -1.3456 -1.1919
H 2.0651 -2.2168 -0.0119
H -0.9325 -1.0812 1.6333
C 2.3009 0.4952 0.0110
H 2.6796 -0.7119 1.8117
H 0.5875 -1.5717 -1.6653

Structure: C1C[C@H]2[C@H]3CNC[C@H]3N[C@H]2C1

21
C9H9ClOS
S -3.2211 -0.0024 -0.5751
H -2.7072 2.2498 0.1179
C -0.4910 0.3748 -0.1687
C 1.9045 0.8775 0.1264
C 0.9926 -1.4671 0.3438
H 0.0518 -3.3921 0.4764
H -2.3927 2.0062 -1.6223
H -2.2024 -2.5420 -0.0178
H -0.5980 1.4340 -0.3440
C 0.7904 -0.1100 0.1123
C -1.3629 -1.8601 0.0159
H 3.9930 1.2299 0.2837
C 3.3085 0.4108 0.4696
O 1.7272 2.0454 -0.1500
H -4.0556 2.1320 -1.0253
H 1.9739 -1.8517 0.5782
H 3.5974 -0.4683 -0.0994
C -3.0566 1.7717 -0.7940
C -1.5730 -0.4938 -0.2209
Cl 3.4148 -0.0076 2.1995
C -0.0936 -2.3371 0.2936

Structure: CSc1cccc(C(=O)CCl)c1

36
C12H15ClN4O2S2
C -0.3320 -3.4706 1.2323
H 2.6395 -1.1957 0.0212
S -1.9842 4.8647 -1.4023
C 0.3797 0.2683 0.6747
H 1.0031 5.4215 -1.7510
Cl 0.0734 -4.1956 -1.3617
N 1.3041 -6.4991 1.1308
H 1.0866 -1.2369 1.9600
O -2.6911 4.8065 -0.1702
C 1.0421 -5.4418 0.7428
S 1.8911 3.2038 -1.1103
N -0.5977 2.6286 -0.7929
C -0.6050 -2.0094 0.9047
C -0.5069 3.9299 -1.2130
C 0.5996 2.1241 -0.6827
C 0.7310 -4.0758 0.3134
H 0.0467 -3.5571 2.2544
H -2.4795 4.0388 -3.4125
H -1.0529 -1.9292 -0.0880
C 1.7140 -1.7679 -0.0242
H -0.4497 0.4813 2.6313
O -1.6041 6.0950 -2.0098
N 0.9173 0.8180 -0.3505
H -0.3233 2.0103 1.7271
C 0.6890 -1.1827 0.9375
H 1.3443 -1.6788 -1.0454
C 2.0036 -3.2258 0.3037
H -3.1663 3.1395 -2.1568
C -0.5376 0.9475 1.6515
H -1.2424 -4.0645 1.1672
H -1.3294 -1.6211 1.6202
C 0.7386 4.4285 -1.4325
N -2.8864 4.0519 -2.4886
H 2.7125 -3.6546 -0.4026
H -1.5720 0.8567 1.3207
H 2.4442 -3.3082 1.3014

Structure: C/C(=N\c1nc(S(N)(=O)=O)cs1)[C@@H]1CC[C@@](Cl)(C#N)CC1